Conformers, computed (gas phase, atoms numbered as in the SMILES, hydrogens last, ±0.004 eV):

FC(F)[C@H]1CC[C@H](CCl)C1:

conformer: shape | energy above the lowest (eV)
- 1: F1-C2-C4-C5 -179°; C6-C7-C8-Cl9 -63° | 0.000
- 2: F1-C2-C4-C5 180°; C6-C7-C8-Cl9 63° | 0.004

FC(F)[C@H]1CC[C@@H](CCl)C1:

- 1: F1-C2-C4-C5 -178°; C6-C7-C8-Cl9 57° | 0.000
- 2: F1-C2-C4-C5 62°; C6-C7-C8-Cl9 -63° | 0.020
- 3: F1-C2-C4-C5 180°; C6-C7-C8-Cl9 60° | 0.043

FC(F)[C@H]1CC[C@H](c2ccncc2)C1:

- 1: F1-C2-C4-C5 62°; C6-C7-C8-C9 -68° | 0.000
- 2: F1-C2-C4-C5 -66°; C6-C7-C8-C9 43° | 0.008
- 3: F1-C2-C4-C5 59°; C6-C7-C8-C9 -169° | 0.014
- 4: F1-C2-C4-C5 180°; C6-C7-C8-C9 -51° | 0.034